Calculated positions (Å) and forces (eV/Å, ±0.009), distorted molecules. Atoms in the order of the SMILES, hydrogens last

## Cc1ccc(COC(=O)OC[N+](=O)[O-])cc1

Energy above the relaxed shape: 0.70 eV

27
positions, forces
C -1.96 -4.14 0.53 0.01 -0.06 0.26
C -1.68 -2.70 0.17 -0.19 -0.64 -2.34
C -1.68 -2.38 -1.25 1.64 7.77 8.16
C -1.44 -0.96 -1.49 -0.44 -2.35 -0.78
C -1.23 -0.01 -0.49 -0.10 -0.43 0.02
C -0.98 1.42 -0.86 0.01 -0.03 -0.06
O 0.41 1.63 -1.23 0.00 0.01 0.01
C 1.22 1.84 -0.21 0.00 0.00 -0.03
O 0.95 1.91 0.95 -0.01 0.00 0.03
O 2.48 1.96 -0.72 0.01 0.00 0.00
C 3.43 2.31 0.22 -0.03 -0.01 0.01
N 3.38 3.79 0.53 0.00 0.04 0.00
O 2.51 4.46 0.03 0.03 -0.03 0.02
O 4.26 4.17 1.29 -0.03 -0.01 -0.02
C -1.26 -0.41 0.84 0.01 0.00 0.03
C -1.48 -1.75 1.17 -0.01 0.05 -0.48
H -1.42 -4.42 1.44 -0.02 -0.05 0.01
H -3.02 -4.29 0.71 0.00 -0.01 0.01
H -1.65 -4.81 -0.27 0.00 0.01 0.02
H -1.81 -3.02 -1.94 -0.94 -4.44 -4.79
H -1.42 -0.66 -2.53 0.04 0.25 -0.03
H -1.22 2.09 -0.05 -0.01 -0.02 0.00
H -1.52 1.70 -1.76 0.01 0.00 0.01
H 3.29 1.81 1.18 0.00 0.00 -0.01
H 4.41 2.12 -0.20 0.01 0.00 -0.01
H -1.08 0.31 1.62 0.00 0.01 0.00
H -1.49 -2.05 2.21 -0.01 -0.06 -0.04

## CC(C)[SiH2]OCN

Energy above the relaxed shape: 2.92 eV

20
positions, forces
C 2.40 -1.05 -1.23 -2.97 0.23 8.63
C 0.95 -0.28 -0.96 5.86 1.17 -4.26
C 1.30 1.25 -1.27 -7.78 -3.46 -6.66
Si 0.26 -0.66 0.58 -2.47 0.98 3.13
O -1.24 0.19 0.54 0.53 -1.63 0.73
C -2.21 0.05 1.64 3.63 5.88 0.38
N -3.36 0.78 1.44 -4.26 -1.90 -3.07
H 2.25 -2.11 -1.01 0.25 -0.10 -0.19
H 2.93 -0.93 -2.04 2.09 1.13 -4.64
H 3.04 -0.63 -0.31 -0.83 -1.04 -1.98
H 0.43 -0.64 -1.79 -1.68 -0.51 -1.16
H 0.21 1.65 -1.41 1.85 0.07 0.91
H 1.72 1.60 -0.51 3.76 3.46 5.44
H 1.62 1.46 -2.32 0.80 -0.58 1.31
H 1.09 -0.03 1.72 -0.45 -0.65 -0.68
H 0.02 -2.12 0.79 0.15 0.31 0.03
H -1.77 0.62 2.53 0.04 -1.33 -0.84
H -2.45 -0.87 1.89 -0.63 -4.64 0.80
H -3.20 1.70 1.20 0.68 2.00 -0.16
H -3.93 0.41 0.58 1.45 0.62 2.27